## Geometry (calculated, gas phase, Å, at the energy minimum)

17
C6H9NO
C -2.1458 1.2373 0.3620
C -0.1890 -1.7786 -0.5480
H -0.1878 -1.4764 -1.5895
H -0.4485 0.9289 -0.9963
H 3.0846 1.2429 -0.3318
H -2.6285 1.9563 -0.2866
H -0.9850 -0.9952 1.3799
N 0.8494 -1.2300 0.3074
H 1.6266 1.3425 0.8119
H -0.4662 -2.8049 -0.3563
H 2.4877 -1.0197 -0.9638
C 2.2094 0.7805 0.0966
C 1.8849 -0.4647 -0.2553
O -0.9089 1.6717 0.9313
C -0.5077 -0.7166 0.4483
H -2.7938 0.6960 1.0400
C -0.8815 0.6301 -0.0498

Structure: C=CN1C[C@@H]1[C@H]1CO1

24
C11H9NO3
H -0.6816 -1.2179 -2.8115
C -1.4914 -1.3807 1.4069
H -0.0343 2.3832 -2.2343
N -0.7554 -3.2974 4.2433
H -2.4860 -1.5324 1.7996
C -0.7554 -0.1381 -2.5951
C 0.1884 0.3599 -1.5222
H 1.6430 3.9251 0.4977
H 1.2027 0.1745 -1.8871
C 1.1614 2.4229 -0.4981
C -0.0069 -0.4567 -0.2646
C 1.0823 -1.0077 0.4084
C 0.0135 1.8520 -1.2820
H 1.7401 -2.1647 2.0950
C 0.8960 -1.7399 1.5721
C -0.3930 -1.9273 2.0723
O 0.8490 3.6119 0.0457
H -2.1472 -0.2283 -0.2689
C -1.2925 -0.6503 0.2453
O -1.5459 0.5587 -3.1815
O 2.2458 1.9137 -0.3753
H 2.0802 -0.8432 0.0276
H -0.9210 2.0679 -0.7672
C -0.5918 -2.6852 3.2739

Structure: N#Cc1ccc([C@@H](C=O)CC(=O)O)cc1

29
C8H14N4O2Si
H 1.8020 1.6839 4.0738
O -1.1832 1.9206 -2.1387
C 0.1372 1.3778 -0.2762
N 1.7511 2.0110 1.7759
O 1.9264 0.7941 4.4218
N 1.8858 -0.2326 2.2680
H -3.3068 -0.0577 -3.0136
C 2.6532 0.0952 3.4476
C -0.7979 1.0225 -1.4072
C 1.3777 0.7557 1.4887
C 0.5578 2.6951 -0.0488
H -0.1476 -2.8618 -2.3213
H -3.1473 -0.7734 0.0119
H -2.6609 -2.4214 -0.3751
H -1.6469 -1.4273 0.6782
H 0.7919 -1.9114 -1.1617
Si -1.3552 -0.8071 -1.6984
H 3.5235 0.6679 3.1312
N 0.5448 0.3883 0.4943
C 0.1516 -1.8506 -2.0401
C -2.2883 -1.4104 -0.2015
H -1.9202 -0.3464 -4.0568
H 2.9742 -0.8393 3.8964
H 1.3733 -1.0967 2.2451
H -2.8502 -1.7128 -3.4323
C -2.4616 -0.7228 -3.1891
H 0.7367 -1.4384 -2.8632
H 0.2382 3.5057 -0.6843
N 1.3406 2.9923 0.9755

Structure: C[Si](C)(C)C(=O)c1cnnc(NCO)n1

22
C7H12O2S
H -1.4514 -0.4163 2.1241
H -1.8075 -1.4398 0.7166
O 0.5899 0.3123 -0.6737
H 1.8955 1.6780 0.7922
O -2.9510 0.2911 0.8857
C -2.2499 -0.7847 1.4714
H 1.4751 -1.9813 0.9304
H 3.8232 -0.4360 -0.3209
C 2.8249 1.1532 0.6314
H -2.4881 0.1977 -1.9018
C -0.4724 0.0385 -1.4885
H 1.9311 -0.5712 -1.9569
H -2.6747 2.0033 -0.1226
H -1.2102 1.3825 0.6573
C -1.7103 0.4217 -1.1852
H -0.2318 -0.4791 -2.4104
C 1.7198 -0.4947 -0.8849
C 2.8903 0.0895 -0.1656
H -2.9664 -1.3470 2.0628
C -2.1024 1.1018 0.0895
H 3.7101 1.5143 1.1331
S 1.4563 -2.2341 -0.3839

Structure: C=C[C@@H](S)O/C=C\COC